**Conformers, calculated (gas phase, atoms numbered as in the SMILES, hydrogens last, ±0.004 eV)**

**COC(=O)[C@@H]1CC[C@@H](F)[C@H](OCc2cc(S)cc(S(C)(=O)=O)c2)N1**

conformer: shape | energy above the lowest (eV)
1: C1-O2-C3-O4 -1°; O2-C3-C5-C6 -14°; C8-C10-O11-C12 168°; C10-O11-C12-C13 -178°; O11-C12-C13-C14 85°; C3 on C5 axial; F9 on C8 axial; O11 on C10 axial | 0.000
2: C1-O2-C3-O4 -1°; O2-C3-C5-C6 -10°; C8-C10-O11-C12 170°; C10-O11-C12-C13 -66°; O11-C12-C13-C14 -65°; C3 on C5 axial; F9 on C8 axial; O11 on C10 axial | 0.117
3: C1-O2-C3-O4 -1°; O2-C3-C5-C6 86°; C8-C10-O11-C12 169°; C10-O11-C12-C13 -169°; O11-C12-C13-C14 29°; C3 on C5 equatorial; F9 on C8 equatorial; O11 on C10 equatorial | 0.153
4: C1-O2-C3-O4 1°; O2-C3-C5-C6 166°; C8-C10-O11-C12 86°; C10-O11-C12-C13 165°; O11-C12-C13-C14 106°; C3 on C5 equatorial; F9 on C8 equatorial; O11 on C10 equatorial | 0.219
5: C1-O2-C3-O4 -1°; O2-C3-C5-C6 -79°; C8-C10-O11-C12 166°; C10-O11-C12-C13 176°; O11-C12-C13-C14 -110°; hydrogen bond N24-H···O4 2.20 Å | 0.276

**COC(=O)[C@@H]1CC[C@H](F)[C@H](OCc2cc(S)cc(S(C)(=O)=O)c2)N1**

1: C1-O2-C3-O4 4°; O2-C3-C5-C6 -180°; C8-C10-O11-C12 90°; C10-O11-C12-C13 179°; O11-C12-C13-C14 28°; C3 on C5 axial; F9 on C8 equatorial; O11 on C10 axial | 0.000
2: C1-O2-C3-O4 0°; O2-C3-C5-C6 -104°; C8-C10-O11-C12 -177°; C10-O11-C12-C13 -53°; O11-C12-C13-C14 -70°; C3 on C5 equatorial; F9 on C8 axial; O11 on C10 equatorial | 0.142
3: C1-O2-C3-O4 -3°; O2-C3-C5-C6 101°; C8-C10-O11-C12 -174°; C10-O11-C12-C13 89°; O11-C12-C13-C14 55°; C3 on C5 equatorial; F9 on C8 axial; O11 on C10 equatorial | 0.149
4: C1-O2-C3-O4 0°; O2-C3-C5-C6 -84°; C8-C10-O11-C12 170°; C10-O11-C12-C13 174°; O11-C12-C13-C14 -7°; C3 on C5 equatorial; F9 on C8 axial; O11 on C10 equatorial | 0.199

**C=CO[C@@H](C=C)/C=C/C1CC1**

1: C1-C2-O3-C4 0°; C2-O3-C4-C5 163°; O3-C4-C5-C6 3°; O3-C4-C7-C8 131°; C7-C8-C9-C10 20° | 0.000
2: C1-C2-O3-C4 -1°; C2-O3-C4-C5 77°; O3-C4-C5-C6 -132°; O3-C4-C7-C8 123°; C7-C8-C9-C10 91° | 0.027
3: C1-C2-O3-C4 1°; C2-O3-C4-C5 160°; O3-C4-C5-C6 141°; O3-C4-C7-C8 132°; C7-C8-C9-C10 39° | 0.033
4: C1-C2-O3-C4 7°; C2-O3-C4-C5 156°; O3-C4-C5-C6 -2°; O3-C4-C7-C8 -5°; C7-C8-C9-C10 21° | 0.037
5: C1-C2-O3-C4 -2°; C2-O3-C4-C5 79°; O3-C4-C5-C6 143°; O3-C4-C7-C8 123°; C7-C8-C9-C10 -29° | 0.057

**C=CO[C@@H](C=C)/C=C\C1CC1**

1: C1-C2-O3-C4 3°; C2-O3-C4-C5 161°; O3-C4-C5-C6 128°; O3-C4-C7-C8 -45°; C7-C8-C9-C10 -147° | 0.000
2: C1-C2-O3-C4 -7°; C2-O3-C4-C5 83°; O3-C4-C5-C6 6°; O3-C4-C7-C8 131°; C7-C8-C9-C10 -130° | 0.043
3: C1-C2-O3-C4 0°; C2-O3-C4-C5 165°; O3-C4-C5-C6 -122°; O3-C4-C7-C8 138°; C7-C8-C9-C10 140° | 0.047
4: C1-C2-O3-C4 1°; C2-O3-C4-C5 164°; O3-C4-C5-C6 3°; O3-C4-C7-C8 138°; C7-C8-C9-C10 71° | 0.048
5: C1-C2-O3-C4 -2°; C2-O3-C4-C5 81°; O3-C4-C5-C6 138°; O3-C4-C7-C8 130°; C7-C8-C9-C10 47° | 0.057

**NC(=O)[C@@H](O)/C=C/[SiH3]**

1: H9-N1-C2-O3 -169°; N1-C2-C4-O5 -174°; C2-C4-O5-H12 -8°; C2-C4-C6-C7 108°; hydrogen bond O5-H···O3 1.96 Å | 0.000
2: H9-N1-C2-O3 -169°; N1-C2-C4-O5 -173°; C2-C4-O5-H12 -9°; C2-C4-C6-C7 104°; hydrogen bond O5-H···O3 1.96 Å | 0.002
3: H9-N1-C2-O3 177°; N1-C2-C4-O5 172°; C2-C4-O5-H12 7°; C2-C4-C6-C7 -117°; hydrogen bond O5-H···O3 1.96 Å | 0.033
4: H9-N1-C2-O3 -171°; N1-C2-C4-O5 3°; C2-C4-O5-H12 90°; C2-C4-C6-C7 -142° | 0.055

**NC(=O)[C@@H](O)/C=C\[SiH3]**

1: H9-N1-C2-O3 -4°; N1-C2-C4-O5 174°; C2-C4-O5-H12 3°; C2-C4-C6-C7 -115°; hydrogen bond O5-H···O3 1.94 Å | 0.000
2: H9-N1-C2-O3 -5°; N1-C2-C4-O5 -175°; C2-C4-O5-H12 -8°; C2-C4-C6-C7 105°; hydrogen bond O5-H···O3 1.96 Å | 0.006
3: H9-N1-C2-O3 5°; N1-C2-C4-O5 -7°; C2-C4-O5-H12 -103°; C2-C4-C6-C7 -134° | 0.052
4: H9-N1-C2-O3 -172°; N1-C2-C4-O5 10°; C2-C4-O5-H12 81°; C2-C4-C6-C7 -159° | 0.070